# Bond strengths, computed (gas phase, 298.15 K, some bonds left out, from a machine-learned potential, ±0.5 kcal/mol)

## O=c1ccoc(Cl)c1

bond: radicals formed | bond dissociation enthalpy (kcal/mol)
C-Cl: O=c1c[c]occ1 + chlorine atom, [Cl] | 95.0
C-H: O=c1c[c]oc(Cl)c1 + hydrogen atom, [H] | 113.9
C-H: O=c1[c]coc(Cl)c1 + hydrogen atom, [H] | 116.9
C-H: O=c1[c]c(Cl)occ1 + hydrogen atom, [H] | 117.5

## O=c1ccoc(S)c1

S-H: O=c1ccoc([S])c1 + hydrogen atom, [H] | 81.4
C-S: O=c1c[c]occ1 + sulfanyl radical, [SH] | 87.5
C-H: O=c1[c]c(S)occ1 + hydrogen atom, [H] | 116.1

## C#CCN(S)C(=O)O

C-N: C#C[CH2] + O=C(O)[N]S | 58.8
N-S: C#CC[N]C(=O)O + sulfanyl radical, [SH] | 69.5
S-H: C#CCN([S])C(=O)O + hydrogen atom, [H] | 74.1
C-N: C#CC[N]S + O=[C]O | 81.4
C-H: C#C[CH]N(S)C(=O)O + hydrogen atom, [H] | 85.7
C-O: C#CCN(S)[C]=O + hydroxyl radical, [OH] | 108.1
C-C: [C]#C + [CH2]N(S)C(=O)O | 118.6
C-H: [C]#CCN(S)C(=O)O + hydrogen atom, [H] | 133.4